Geometry, computed (isolated molecules, Å, at the energy minimum):

C=Cc1n[nH]nc1O[C@@](C#N)(SC)[C@H](O)Cc1[nH]nnc1O, C11H13N7O3S

35
C=Cc1n[nH]nc1O[C@@](C#N)(SC)[C@H](O)Cc1[nH]nnc1O C11H13N7O3S
N 2.284 -3.614 0.772
N -3.568 2.554 -1.787
H 0.698 -0.374 -3.332
H -3.781 -0.150 -0.343
C 0.325 1.695 0.040
C 3.879 -1.882 0.143
C -2.775 2.776 -0.713
C 4.242 -0.605 -0.014
H 1.810 -0.364 -1.951
C -0.015 0.278 0.234
N 0.403 -2.445 1.147
C 2.557 -2.322 0.555
S -0.529 -0.434 -1.344
H -1.224 3.847 -0.438
H 0.956 1.133 -2.435
C -2.090 1.340 1.376
N -3.595 0.812 -0.566
N 1.013 -3.625 1.112
C -1.161 0.131 1.294
O 1.233 -0.268 0.719
N -4.065 1.349 -1.695
C -2.773 1.660 0.095
C 0.887 0.051 -2.349
H 0.523 -4.477 1.312
O -1.971 -0.986 1.029
N 0.561 2.813 -0.134
H 4.584 -2.682 -0.039
H -1.401 -1.768 1.094
C 1.366 -1.607 0.792
H -0.641 0.021 2.251
H 3.559 0.210 0.174
H -2.821 1.103 2.150
H 5.245 -0.361 -0.329
H -1.539 2.218 1.708
O -2.176 3.973 -0.526

Rotational constants (GHz): 0.567, 0.180, 0.162

C=Cc1n[nH]nc1S(C)(=O)=O, C5H7N3O2S

18
C=Cc1n[nH]nc1S(C)(=O)=O C5H7N3O2S
C 2.642 -0.716 0.905
N -0.048 0.616 1.790
S 1.089 -1.419 0.462
H -1.246 2.182 2.266
C -1.300 0.080 -1.618
N -1.572 1.483 0.384
H -2.833 1.499 -1.918
N -0.985 1.510 1.566
H 2.882 0.084 0.211
H 2.578 -0.355 1.927
C -0.014 -0.061 0.641
C -0.964 0.474 -0.254
O 0.756 -2.411 1.434
C -2.256 0.683 -2.329
O 1.109 -1.748 -0.931
H -0.724 -0.737 -2.025
H -2.474 0.362 -3.336
H 3.362 -1.527 0.825

Rotational constants (GHz): 1.604, 0.814, 0.611